Calculated torsional energies (isolated molecules, the rest relaxed at each angle, atoms numbered as in the SMILES, hydrogens last, ±0.4 kJ/mol):

**CC/C=C/[N+](=O)[O-]**

C3-C4-N5-O6 angle (degrees): torsional energy (kJ/mol)
-150: 4
-120: 16
-90: 24
-60: 16
-30: 4
0: 0
30: 4
60: 16
90: 24
120: 16
150: 4
180: 0

**Cc1cccc(S)c1**

C5-C6-S7-H15 angle (degrees): torsional energy (kJ/mol)
-150: 1
-120: 3
-90: 3
-60: 2
-30: 1
0: 0
30: 1
60: 2
90: 3
120: 3
150: 1
180: 0

**C=NC(=O)CC**

C1-N2-C3-O4 angle (degrees): torsional energy (kJ/mol)
-150: 19
-120: 8
-90: 3
-60: 0
-30: 2
0: 5
30: 2
60: 0
90: 3
120: 8
150: 19
180: 25

**CN(C)[C@@H]1CN1**

C1-N2-C4-C5 angle (degrees): torsional energy (kJ/mol)
-150: 25
-120: 12
-90: 6
-60: 12
-30: 17
0: 7
30: 3
60: 11
90: 20
120: 7
150: 0
180: 12

**O=C(O)[C@@H]1CC=CCC1**

O1-C2-C4-C5 angle (degrees): torsional energy (kJ/mol)
-150: 4
-120: 3
-90: 4
-60: 5
-30: 4
0: 1
30: 0
60: 2
90: 1
120: 1
150: 3
180: 5

**O=CC(=O)[N+](=O)[O-]**

O1-C2-C3-O4 angle (degrees): torsional energy (kJ/mol)
-150: 1
-120: 5
-90: 7
-60: 5
-30: 4
0: 5
30: 4
60: 5
90: 7
120: 5
150: 1
180: 0